## Bond strengths, computed (gas phase, 298.15 K, some bonds left out, ±0.6 kcal/mol)

### Cc1ccc(C(O)(C#N)CC2CCC2)cc1

| bond | radicals formed | bond dissociation enthalpy (kcal/mol) |
| --- | --- | --- |
| C-H | Cc1c[c]c(C(O)(C#N)CC2CCC2)cc1 + [H] (hydrogen atom) | 113.1 |
| C-H | Cc1[c]cc(C(O)(C#N)CC2CCC2)cc1 + [H] (hydrogen atom) | 112.6 |
| O-H | Cc1ccc(C([O])(C#N)CC2CCC2)cc1 + [H] (hydrogen atom) | 107.7 |
| C-C | [CH3] (methyl radical) + N#CC(O)(CC1CCC1)c1cc[c]cc1 | 103.8 |
| C-C | Cc1ccc([C](O)CC2CCC2)cc1 + [C]#N | 102.8 |
| C-H | Cc1ccc(C(O)(C#N)CC2[CH]CC2)cc1 + [H] (hydrogen atom) | 101.1 |
| C-H | Cc1ccc(C(O)(C#N)[CH]C2CCC2)cc1 + [H] (hydrogen atom) | 100.3 |
| C-H | Cc1ccc(C(O)(C#N)CC2C[CH]C2)cc1 + [H] (hydrogen atom) | 100.2 |
| C-H | Cc1ccc(C(O)(C#N)C[C]2CCC2)cc1 + [H] (hydrogen atom) | 97.8 |
| C-C | [CH2]C(O)(C#N)c1ccc(C)cc1 + [CH]1CCC1 | 94.1 |
| C-C | Cc1cc[c]cc1 + N#C[C](O)CC1CCC1 | 90.4 |
| C-H | [CH2]c1ccc(C(O)(C#N)CC2CCC2)cc1 + [H] (hydrogen atom) | 89.6 |
| C-O | Cc1ccc([C](C#N)CC2CCC2)cc1 + [OH] (hydroxyl radical) | 75.7 |
| C-C | Cc1ccc([C](O)C#N)cc1 + [CH2]C1CCC1 | 68.9 |

### COC(=O)C(O)Br

| bond | radicals formed | bond dissociation enthalpy (kcal/mol) |
| --- | --- | --- |
| O-H | COC(=O)C([O])Br + [H] (hydrogen atom) | 110.8 |
| C-O | C[O] (methoxy radical) + O=[C]C(O)Br | 102.7 |
| C-H | [CH2]OC(=O)C(O)Br + [H] (hydrogen atom) | 100.4 |
| C-O | COC(=O)[CH]Br + [OH] (hydroxyl radical) | 92.0 |
| C-C | CO[C]=O + O[CH]Br | 89.2 |
| C-H | COC(=O)[C](O)Br + [H] (hydrogen atom) | 88.6 |
| C-Br | COC(=O)[CH]O + [Br] (bromine atom) | 55.6 |

### CC(C)(C)C(CCc1csnn1)c1cncnc1

| bond | radicals formed | bond dissociation enthalpy (kcal/mol) |
| --- | --- | --- |
| C-H | CC(C)(C)C(CCc1[c]snn1)c1cncnc1 + [H] (hydrogen atom) | 119.2 |
| C-C | [CH2]CC(c1cncnc1)C(C)(C)C + [c]1csnn1 | 110.6 |
| C-H | CC(C)(C)C(CCc1csnn1)c1cn[c]nc1 + [H] (hydrogen atom) | 109.1 |
| C-H | CC(C)(C)C(CCc1csnn1)c1[c]ncnc1 + [H] (hydrogen atom) | 105.4 |
| C-C | CC(C)(C)[CH]CCc1csnn1 + [c]1cncnc1 | 102.7 |
| C-H | [CH2]C(C)(C)C(CCc1csnn1)c1cncnc1 + [H] (hydrogen atom) | 101.4 |
| C-H | CC(C)(C)C([CH]Cc1csnn1)c1cncnc1 + [H] (hydrogen atom) | 98.9 |
| C-H | CC(C)(C)[C](CCc1csnn1)c1cncnc1 + [H] (hydrogen atom) | 93.8 |
| C-H | CC(C)(C)C(C[CH]c1csnn1)c1cncnc1 + [H] (hydrogen atom) | 90.3 |
| C-C | [CH3] (methyl radical) + C[C](C)C(CCc1csnn1)c1cncnc1 | 86.4 |
| C-C | [CH2]C(c1cncnc1)C(C)(C)C + [CH2]c1csnn1 | 80.7 |
| C-C | CC(C)(C)[CH]c1cncnc1 + [CH2]Cc1csnn1 | 80.6 |
| C-C | C[C](C)C (tert-butyl radical) + [CH](CCc1csnn1)c1cncnc1 | 73.3 |